Bonds broken and formed (calculated, isolated molecules, 298.15 K, bond dissociation enthalpies in kcal/mol, ±0.5 kcal/mol):

C=NCBr + C -> CBr + C=NC
Broken: Br-C in C=NCBr 56.7, C-H in C 104.7
Formed: Br-C in CBr 70.2, C-H in C=NC 88.5
ΔH = 161.4 - 158.7 = 2.7 kcal/mol

Nc1nccnn1 + BrBr -> Br + Nc1ncc(Br)nn1
Broken: H-C in Nc1nccnn1 110.6, Br-Br in BrBr 46.0
Formed: H-Br in Br 87.2, C-Br in Nc1ncc(Br)nn1 78.3
ΔH = 156.6 - 165.5 = -8.9 kcal/mol

CCOC(=O)C(O)F + O -> CCOC(=O)O + OCF
Broken: C-C in CCOC(=O)C(O)F 90.5, O-H in O 118.6
Formed: C-O in CCOC(=O)O 111.7, C-H in OCF 98.5
ΔH = 209.1 - 210.2 = -1.1 kcal/mol

O=Cc1nnon1 + ClCl -> O=C(Cl)c1nnon1 + Cl
Broken: C-H in O=Cc1nnon1 92.8, Cl-Cl in ClCl 57.8
Formed: C-Cl in O=C(Cl)c1nnon1 82.6, H-Cl in Cl 103.0
ΔH = 150.6 - 185.6 = -35.0 kcal/mol

NC(=O)CNC(=O)CS + O -> O=C(O)CNC(=O)CS + N
Broken: C-N in NC(=O)CNC(=O)CS 101.2, O-H in O 118.6
Formed: C-O in O=C(O)CNC(=O)CS 109.7, N-H in N 107.2
ΔH = 219.8 - 216.9 = 2.9 kcal/mol